**Geometry and vibrations (computed, gas phase, Å, at the energy minimum)**

NC[C@@H](O)[C@@H](O)CCCl, C5H12ClNO2

21
NC[C@@H](O)[C@@H](O)CCCl C5H12ClNO2
N 2.0515 1.0410 0.1228
C 0.7832 1.7048 -0.2085
C -0.0623 0.8039 -1.0967
O 0.6139 0.5894 -2.3264
C -0.4058 -0.5496 -0.4734
O 0.7497 -1.3806 -0.4412
C -1.0367 -0.4352 0.9048
C -1.5654 -1.7612 1.4089
Cl -2.9933 -2.2917 0.4673
H 2.5542 1.5721 0.8205
H 2.6347 1.0295 -0.7052
H 0.2488 1.9143 0.7181
H 0.9270 2.6549 -0.7300
H -0.9958 1.3255 -1.3215
H 1.0047 -0.2894 -2.2621
H -1.1049 -1.0498 -1.1452
H 1.4284 -0.8525 0.0111
H -1.8435 0.3008 0.8936
H -0.2787 -0.0905 1.6135
H -0.8173 -2.5413 1.3079
H -1.8923 -1.6945 2.4415

Frequencies (harmonic, cm-1): 51, 71, 114, 171, 186, 237, 281, 291, 336, 387, 426, 444, 496, 519, 696, 739, 789, 807, 854, 904, 954, 980, 1011, 1023, 1069, 1105, 1122, 1136, 1184, 1212, 1231, 1274, 1296, 1327, 1344, 1370, 1393, 1413, 1429, 1445, 1466, 1490, 1492, 1512, 1650, 3023, 3030, 3050, 3071, 3085, 3092, 3101, 3164, 3503, 3587, 3613, 3766
Zero-point energy: 477 kJ/mol
Entropy at 298.15 K (vibrations below 60 cm^-1 counted as 60): 418.0 J/(mol K)
Rotational constants (GHz): 2.674, 0.644, 0.610

NC[C@@H](O)[C@H](O)CCCl, C5H12ClNO2

21
NC[C@@H](O)[C@H](O)CCCl C5H12ClNO2
N -2.0790 -2.1529 -1.0995
C -0.9322 -1.8049 -0.2584
C -0.4972 -0.3883 -0.6005
O -1.6273 0.4687 -0.5858
C 0.4969 0.1677 0.4074
O -0.1248 0.2934 1.6763
C 1.0636 1.5049 -0.0484
C 2.0756 2.0685 0.9232
Cl 3.5735 1.0812 0.9464
H -2.5905 -2.9333 -0.7150
H -1.7792 -2.4208 -2.0274
H -1.2524 -1.8233 0.7821
H -0.0806 -2.4832 -0.3643
H -0.0363 -0.3799 -1.5970
H -2.3600 -0.0870 -0.8872
H 1.3125 -0.5469 0.5354
H -0.9889 0.6834 1.4995
H 1.5180 1.4002 -1.0352
H 0.2387 2.2164 -0.1373
H 2.3817 3.0728 0.6488
H 1.6880 2.0633 1.9368

Frequencies (harmonic, cm-1): 51, 70, 106, 115, 174, 236, 270, 278, 311, 354, 417, 478, 508, 557, 623, 685, 718, 814, 849, 909, 954, 966, 982, 1035, 1074, 1098, 1117, 1144, 1181, 1189, 1240, 1263, 1308, 1324, 1327, 1367, 1377, 1398, 1411, 1435, 1468, 1480, 1490, 1510, 1662, 2983, 3022, 3039, 3068, 3091, 3104, 3109, 3167, 3518, 3608, 3700, 3768
Zero-point energy: 476 kJ/mol
Entropy at 298.15 K (vibrations below 60 cm^-1 counted as 60): 425.0 J/(mol K)
Rotational constants (GHz): 3.015, 0.568, 0.540